Computed bonds broken and formed (isolated molecules, 298.15 K, bond dissociation enthalpies in kcal/mol, from a machine-learned potential, ±0.6 kcal/mol)

CC(=O)C(CCO)C(=O)NCC(C)C + C → CC(C)=O + CC(C)CNC(=O)CCCO
Broken: C-C in CC(=O)C(CCO)C(=O)NCC(C)C 79.0, C-H in C 104.7
Formed: C-C in CC(C)=O 84.2, C-H in CC(C)CNC(=O)CCCO 93.6
ΔH = 183.7 - 177.8 = 5.9 kcal/mol